Distorted molecules: computed forces (meV/Å, ±9) and positions (Å); atoms in the order of the SMILES, hydrogens last

**CCC(=O)/C=C(/O)B(O)O**

Energy above the relaxed shape: 1337 meV

atom	Fx (meV/Å)	Fy (meV/Å)	Fz (meV/Å)	x (Å)	y (Å)	z (Å)
C1	501	-1705	861	-2.775	-0.017	-0.991
C2	1255	5010	2014	-2.129	-0.987	0.069
C3	2651	-5075	-3826	-0.626	-0.722	0.086
O4	-2576	4639	3239	0.080	-1.706	-0.588
C5	-5872	-2397	-303	-0.047	0.509	0.645
C6	3967	3006	417	1.200	0.810	0.677
O7	-893	-768	-114	1.470	2.039	1.255
B8	2068	-595	370	2.504	0.164	0.075
O9	357	1228	309	2.588	-1.035	-0.534
O10	-622	-1545	-1273	3.697	0.904	0.361
H11	-1061	6	-123	-3.820	-0.185	-0.947
H12	353	811	443	-2.584	1.018	-0.858
H13	191	-151	-655	-2.418	-0.306	-1.956
H14	-266	-522	-1285	-2.423	-0.663	1.125
H15	-264	-2250	-493	-2.370	-1.969	-0.094
H16	1163	-104	-143	-0.867	1.135	1.064
H17	954	224	12	2.403	2.179	1.177
H18	-694	-573	-229	1.679	-1.383	-0.603
H19	-1211	757	781	4.461	0.444	-0.079

**N[C@H](C(=O)NCC(F)F)c1ccc([N+](=O)[O-])cc1**

Energy above the relaxed shape: 8987 meV

atom	Fx (meV/Å)	Fy (meV/Å)	Fz (meV/Å)	x (Å)	y (Å)	z (Å)
N1	-381	-1778	5585	-2.012	0.250	1.112
C2	-1148	-3638	-7075	-0.604	0.682	1.384
C3	2548	3894	-1213	-0.274	1.448	0.107
O4	-5946	-3105	-1567	0.878	2.137	0.168
N5	4267	1065	973	-1.281	1.384	-1.003
C6	6646	3548	8022	-1.011	2.236	-2.174
C7	5536	-3162	-7981	-1.402	3.698	-1.798
F8	-10185	512	1382	-2.580	3.636	-1.606
F9	-374	-848	1864	-1.154	4.457	-3.053
C10	-4346	-6931	-3173	0.265	-0.480	1.151
C11	9871	2650	2487	-0.429	-1.874	0.497
C12	3093	-439	2580	0.250	-2.956	0.101
C13	4398	3529	1545	1.597	-3.013	0.666
N14	-1136	-5568	-3577	2.527	-4.121	0.530
O15	1236	2038	1699	1.929	-5.084	-0.141
O16	-2190	1960	518	3.733	-4.290	0.809
C17	-4195	806	-1886	2.353	-1.916	1.233
C18	7455	-115	4047	1.535	-0.617	1.271
H19	1279	2396	-2739	-2.341	-0.513	1.940
H20	-1865	897	76	-2.397	1.077	1.509
H21	583	3022	4516	-0.020	1.103	2.061
H22	-128	-388	428	-2.229	1.153	-0.801
H23	-1149	-469	635	0.105	2.284	-2.385
H24	-3996	-2218	-6494	-1.376	2.010	-3.007
H25	3548	2600	3870	-1.010	4.229	-1.087
H26	-10263	1302	-2026	-1.306	-1.712	0.355
H27	-1160	-301	-712	0.001	-3.923	-0.253
H28	-1249	13	-155	3.435	-1.976	1.484
H29	-748	-1270	-1626	2.086	0.226	1.871

**C#CCC[C@H](C#N)C=O**

Energy above the relaxed shape: 3641 meV

atom	Fx (meV/Å)	Fy (meV/Å)	Fz (meV/Å)	x (Å)	y (Å)	z (Å)
C1	-11634	-12931	-1243	-0.914	-2.326	-1.585
C2	10001	12340	1150	-0.201	-1.496	-1.572
C3	470	3685	-1043	0.712	-0.387	-1.372
C4	754	-663	-6958	0.927	0.138	0.199
C5	-5272	257	6159	-0.348	0.501	0.585
C6	3439	-7600	2564	-0.973	1.744	0.057
N7	-2952	6290	-2495	-1.410	2.679	-0.332
C8	7023	-3572	-1755	-0.214	0.821	2.331
O9	-4513	1428	-2639	0.844	0.456	2.954
H10	1264	940	586	-1.699	-3.076	-1.804
H11	58	195	431	1.656	-0.650	-1.863
H12	573	-3199	1463	0.373	0.682	-1.980
H13	1064	1625	87	1.657	0.872	0.124
H14	1301	-3232	2563	1.323	-0.661	0.629
H15	1331	2565	-584	-1.077	-0.468	0.636
H16	-2907	1875	1713	-0.945	1.343	2.778

**CC(=N)OCC1CCC1**

Energy above the relaxed shape: 419 meV

atom	Fx (meV/Å)	Fy (meV/Å)	Fz (meV/Å)	x (Å)	y (Å)	z (Å)
C1	2118	-2243	-445	1.289	-2.266	-1.766
C2	-1356	-375	2149	0.528	-2.155	-0.548
N3	-928	4571	1061	0.114	-3.099	0.217
O4	-44	-158	77	0.275	-0.857	-0.255
C5	-167	7	478	-0.486	-0.602	0.931
C6	747	13	-2454	-0.708	0.890	1.065
C7	570	1092	884	-1.335	1.629	-0.169
C8	-480	516	461	-0.382	2.836	0.149
C9	700	-863	-278	0.491	1.869	0.947
H10	21	234	-34	2.275	-1.827	-1.631
H11	-312	1042	168	1.476	-3.348	-2.009
H12	-749	788	-1234	0.821	-1.807	-2.577
H13	1156	-3626	-1517	0.375	-3.948	-0.086
H14	61	119	-83	-1.432	-1.150	0.875
H15	153	-72	-152	0.036	-0.990	1.809
H16	-908	60	1378	-1.254	1.131	1.924
H17	-567	-37	242	-2.384	1.854	-0.192
H18	415	-570	-670	-1.080	1.183	-1.098
H19	83	-453	-540	-0.854	3.560	0.849
H20	-197	-383	194	0.080	3.414	-0.665
H21	-34	298	164	0.967	2.171	1.872
H22	-280	40	147	1.274	1.437	0.306

**C#CCN(C)C(=O)CC=O**

Energy above the relaxed shape: 1475 meV

atom	Fx (meV/Å)	Fy (meV/Å)	Fz (meV/Å)	x (Å)	y (Å)	z (Å)
C1	-1299	-5985	-1687	0.688	3.066	-0.293
C2	2058	7574	1577	0.434	1.864	-0.642
C3	-2362	-826	235	0.356	0.527	-1.098
N4	-3725	-1145	1303	0.759	-0.365	-0.054
C5	4123	1496	-1854	2.070	-0.732	0.094
C6	-2885	-1087	818	-0.085	-0.716	0.948
O7	1239	325	-309	0.154	-1.484	1.873
C8	3251	3423	-6147	-1.649	-0.357	0.916
C9	767	-2332	5717	-2.294	-1.257	-0.136
O10	-1381	1534	-4441	-2.725	-0.922	-1.151
H11	12	540	201	0.833	4.052	0.037
H12	739	200	-1309	0.968	0.278	-1.915
H13	1240	-477	277	-0.726	0.393	-1.407
H14	-504	139	894	2.494	-1.156	-0.862
H15	121	-1191	236	2.623	0.252	0.218
H16	-233	-198	433	2.267	-1.398	0.906
H17	-144	-2049	754	-1.756	0.761	0.563
H18	-1435	-763	3813	-1.957	-0.480	1.849
H19	419	823	-508	-2.442	-2.330	0.252

**C=C(C)[C@H]1O[C@@H]1C(F)F**

Energy above the relaxed shape: 2189 meV

atom	Fx (meV/Å)	Fy (meV/Å)	Fz (meV/Å)	x (Å)	y (Å)	z (Å)
C1	4351	-2834	-2732	-1.724	0.150	1.485
C2	-10453	7503	6162	-0.548	-0.653	0.757
C3	3035	-3493	805	0.030	-1.634	1.512
C4	2165	-434	-3890	-0.333	-0.187	-0.509
O5	-269	-154	686	-0.962	0.929	-1.143
C6	237	173	-400	0.409	1.045	-0.795
C7	20	30	-19	1.357	1.150	-1.954
F8	-24	3	7	2.629	1.077	-1.477
F9	1	9	-20	1.184	0.128	-2.821
H10	112	-82	-150	-2.252	0.940	0.973
H11	187	-218	-33	-2.011	-0.089	2.500
H12	379	-557	238	-0.072	-2.554	0.935
H13	393	-521	279	1.095	-1.395	1.547
H14	-304	422	-241	-0.317	-1.822	2.525
H15	193	196	-703	-0.165	-1.026	-1.174
H16	-27	-52	31	0.626	1.725	0.022
H17	5	10	-18	1.251	2.083	-2.506